# Conformers of C=C[C@H](CCO)C[C@H](C=C)C(C)=O (calculated, gas phase, atoms numbered as in the SMILES, hydrogens last, ±0.4 kJ/mol)

| conformer | shape | ΔE (kJ/mol) |
| --- | --- | --- |
| 1 | C1-C2-C3-C4 -117°; C2-C3-C4-C5 63°; C3-C4-C5-O6 62°; C4-C5-O6-H22 -176°; C2-C3-C7-C8 -59° | 0.0 |
| 2 | C1-C2-C3-C4 -120°; C2-C3-C4-C5 64°; C3-C4-C5-O6 176°; C4-C5-O6-H22 63°; C2-C3-C7-C8 -62° | 5.1 |
| 3 | C1-C2-C3-C4 -124°; C2-C3-C4-C5 63°; C3-C4-C5-O6 175°; C4-C5-O6-H22 66°; C2-C3-C7-C8 -176° | 9.1 |
| 4 | C1-C2-C3-C4 -113°; C2-C3-C4-C5 -65°; C3-C4-C5-O6 -76°; C4-C5-O6-H22 179°; C2-C3-C7-C8 -179° | 11.1 |
| 5 | C1-C2-C3-C4 -119°; C2-C3-C4-C5 64°; C3-C4-C5-O6 61°; C4-C5-O6-H22 -179°; C2-C3-C7-C8 64° | 11.5 |